Computed conformers of O[C@H](/C=C\C1CC1)c1ccc(C(F)(F)F)cc1 (isolated molecules, atoms numbered as in the SMILES, hydrogens last, ±0.004 eV)

| conformer | shape | ΔE (eV) |
| --- | --- | --- |
| 1 | H18-O1-C2-C3 -51°; O1-C2-C3-C4 127°; C3-C4-C5-C6 -149°; O1-C2-C8-C9 3°; C10-C11-C12-F13 -6° | 0.000 |
| 2 | H18-O1-C2-C3 -51°; O1-C2-C3-C4 126°; C3-C4-C5-C6 -149°; O1-C2-C8-C9 -176°; C10-C11-C12-F13 -15° | 0.002 |
| 3 | H18-O1-C2-C3 178°; O1-C2-C3-C4 138°; C3-C4-C5-C6 -151°; O1-C2-C8-C9 -149°; C10-C11-C12-F13 -24° | 0.044 |
| 4 | H18-O1-C2-C3 -48°; O1-C2-C3-C4 122°; C3-C4-C5-C6 -55°; O1-C2-C8-C9 -167°; C10-C11-C12-F13 154° | 0.091 |
| 5 | H18-O1-C2-C3 178°; O1-C2-C3-C4 150°; C3-C4-C5-C6 -135°; O1-C2-C8-C9 41°; C10-C11-C12-F13 -82° | 0.108 |